Calculated deprotonation enthalpies (gas phase, 298.15 K, machine-learned potential, ±1.9 kJ/mol):

**ON=Cc1ccncn1**

{"ion_formed": "[O-]N=Cc1ccncn1", "atom": "O", "deprotonation_enthalpy_kj_per_mol": 1429}

**O=CC(=O)CO**

{"ion_formed": "O=CC(=O)[CH-]O", "atom": "C", "deprotonation_enthalpy_kj_per_mol": 1431}
{"ion_formed": "O=CC(=O)C[O-]", "atom": "O", "deprotonation_enthalpy_kj_per_mol": 1498}

**CCNCC#N**

{"ion_formed": "CCN[CH-]C#N", "atom": "C", "deprotonation_enthalpy_kj_per_mol": 1566}
{"ion_formed": "CC[N-]CC#N", "atom": "N", "deprotonation_enthalpy_kj_per_mol": 1569}

**ON=Cn1ccnc1**

{"ion_formed": "[O-]N=Cn1ccnc1", "atom": "O", "deprotonation_enthalpy_kj_per_mol": 1454}

**CCSSCC=O**

{"ion_formed": "CCSS[CH-]C=O", "atom": "C", "deprotonation_enthalpy_kj_per_mol": 1437}

**C=CCSCC(=O)O**

{"ion_formed": "C=CCSCC(=O)[O-]", "atom": "O", "deprotonation_enthalpy_kj_per_mol": 1423}
{"ion_formed": "C=CCS[CH-]C(=O)O", "atom": "C", "deprotonation_enthalpy_kj_per_mol": 1482}

**CC(O)CCC(=O)O**

{"ion_formed": "CC(O)CCC(=O)[O-]", "atom": "O", "deprotonation_enthalpy_kj_per_mol": 1401}
{"ion_formed": "CC(O)C[CH-]C(=O)O", "atom": "C", "deprotonation_enthalpy_kj_per_mol": 1498}
{"ion_formed": "CC([O-])CCC(=O)O", "atom": "O", "deprotonation_enthalpy_kj_per_mol": 1544}